Electron affinities of radicals (computed, isolated molecules, 298.15 K, machine-learned potential, ±2 kJ/mol)

radical: anion | electron affinity (kJ/mol)
[NH]CCCCCCC=O: [NH-]CCCCCCC=O | 106
NCCCCC[CH]C=O: NCCCCC[CH-]C=O | 176
[O]N=C(CF)c1ccc(C(F)(F)F)cc1: [O-]N=C(CF)c1ccc(C(F)(F)F)cc1 | 243
[NH]C1CCCC1CO: [NH-]C1CCCC1CO | 153
NC1CCCC1C[O]: NC1CCCC1C[O-] | 207
[NH]C(=O)c1cccc(NC(=O)CF)c1: [NH-]C(=O)c1cccc(NC(=O)CF)c1 | 313
NC(=O)c1cccc([N]C(=O)CF)c1: NC(=O)c1cccc([N-]C(=O)CF)c1 | 317
NC(=O)c1cccc(NC(=O)[CH]F)c1: NC(=O)c1cccc(NC(=O)[CH-]F)c1 | 202
[C]#Cc1nnon1: [C-]#Cc1nnon1 | 399
CSc1cc(C[O])c(C(C)(C)C)o1: CSc1cc(C[O-])c(C(C)(C)C)o1 | 228
COCCC([O])c1ccc(C#N)cc1: COCCC([O-])c1ccc(C#N)cc1 | 267
[CH2]C(=O)OC(CS)c1ccccc1: [CH2-]C(=O)OC(CS)c1ccccc1 | 206
CC(=O)OC(C[S])c1ccccc1: CC(=O)OC(C[S-])c1ccccc1 | 228